Computed conformers (isolated molecules, atoms numbered as in the SMILES, hydrogens last, ±0.4 kJ/mol)

ON[C@@H]1CCN[C@@H](O)C1

| conformer | shape | energy above the lowest (kJ/mol) |
| --- | --- | --- |
| 1 | H10-O1-N2-C3 125°; O1-N2-C3-C4 -73°; N6-C7-O8-H19 -45°; N2 on C3 equatorial; O8 on C7 axial | 0.0 |
| 2 | H10-O1-N2-C3 126°; O1-N2-C3-C4 54°; N6-C7-O8-H19 -46°; N2 on C3 equatorial; O8 on C7 axial | 2.3 |
| 3 | H10-O1-N2-C3 124°; O1-N2-C3-C4 177°; N6-C7-O8-H19 -46°; N2 on C3 equatorial; O8 on C7 axial | 3.2 |
| 4 | H10-O1-N2-C3 -124°; O1-N2-C3-C4 -56°; N6-C7-O8-H19 -50°; N2 on C3 axial; O8 on C7 equatorial | 6.8 |
| 5 | H10-O1-N2-C3 123°; O1-N2-C3-C4 178°; N6-C7-O8-H19 -51°; N2 on C3 axial; O8 on C7 equatorial | 8.5 |

ON[C@@H]1CCN[C@H](O)C1

| conformer | shape | energy above the lowest (kJ/mol) |
| --- | --- | --- |
| 1 | H10-O1-N2-C3 126°; O1-N2-C3-C4 -74°; N6-C7-O8-H19 -52°; N2 on C3 equatorial; O8 on C7 equatorial | 0.0 |
| 2 | H10-O1-N2-C3 124°; O1-N2-C3-C4 54°; N6-C7-O8-H19 -54°; N2 on C3 equatorial; O8 on C7 equatorial | 3.8 |
| 3 | H10-O1-N2-C3 -124°; O1-N2-C3-C4 -49°; N6-C7-O8-H19 45°; N2 on C3 axial; O8 on C7 axial; hydrogen bond N2-H···O8 2.21 Å | 4.5 |
| 4 | H10-O1-N2-C3 126°; O1-N2-C3-C4 179°; N6-C7-O8-H19 51°; N2 on C3 equatorial; O8 on C7 equatorial | 4.6 |
| 5 | H10-O1-N2-C3 -118°; O1-N2-C3-C4 -167°; N6-C7-O8-H19 -79°; N2 on C3 axial; O8 on C7 axial | 9.6 |

O=C(N[C@@H]1CCN1)[C@@H]1CCCCc2occc2C1

| conformer | shape | energy above the lowest (kJ/mol) |
| --- | --- | --- |
| 1 | O1-C2-N3-C4 0°; C2-N3-C4-C5 170°; O1-C2-C8-C9 -96° | 0.0 |
| 2 | O1-C2-N3-C4 -6°; C2-N3-C4-C5 57°; O1-C2-C8-C9 -115° | 3.0 |
| 3 | O1-C2-N3-C4 0°; C2-N3-C4-C5 49°; O1-C2-C8-C9 59° | 3.3 |
| 4 | O1-C2-N3-C4 -3°; C2-N3-C4-C5 52°; O1-C2-C8-C9 84° | 7.0 |
| 5 | O1-C2-N3-C4 -6°; C2-N3-C4-C5 175°; O1-C2-C8-C9 90° | 7.5 |

O=C(N[C@@H]1CCN1)[C@H]1CCCCc2occc2C1

| conformer | shape | energy above the lowest (kJ/mol) |
| --- | --- | --- |
| 1 | O1-C2-N3-C4 10°; C2-N3-C4-C5 -143°; O1-C2-C8-C9 -87° | 0.0 |
| 2 | O1-C2-N3-C4 4°; C2-N3-C4-C5 -133°; O1-C2-C8-C9 -36° | 4.6 |
| 3 | O1-C2-N3-C4 -1°; C2-N3-C4-C5 -95°; O1-C2-C8-C9 51° | 7.4 |
| 4 | O1-C2-N3-C4 5°; C2-N3-C4-C5 -128°; O1-C2-C8-C9 83° | 10.7 |
| 5 | O1-C2-N3-C4 171°; C2-N3-C4-C5 -101°; O1-C2-C8-C9 -26° | 16.9 |

CC(C)[C@@H]1C(=O)NC(=O)[C@@H]1c1ccc(C#N)cc1

| conformer | shape | energy above the lowest (kJ/mol) |
| --- | --- | --- |
| 1 | C1-C2-C4-C5 50°; C8-C10-C11-C12 -15° | 0.0 |
| 2 | C1-C2-C4-C5 -65°; C8-C10-C11-C12 107° | 2.8 |
| 3 | C1-C2-C4-C5 -39°; C8-C10-C11-C12 145° | 8.9 |
| 4 | C1-C2-C4-C5 -171°; C8-C10-C11-C12 -24° | 9.0 |
| 5 | C1-C2-C4-C5 -171°; C8-C10-C11-C12 137° | 10.2 |

CC(C)[C@@H]1C(=O)NC(=O)[C@H]1c1ccc(C#N)cc1

| conformer | shape | energy above the lowest (kJ/mol) |
| --- | --- | --- |
| 1 | C1-C2-C4-C5 58°; C8-C10-C11-C12 58° | 0.0 |
| 2 | C1-C2-C4-C5 -75°; C8-C10-C11-C12 43° | 2.8 |
| 3 | C1-C2-C4-C5 -63°; C8-C10-C11-C12 67° | 4.7 |
| 4 | C1-C2-C4-C5 179°; C8-C10-C11-C12 -109° | 5.1 |
| 5 | C1-C2-C4-C5 -55°; C8-C10-C11-C12 178° | 8.7 |